Isomers of C20H31NO2S, calculated (isolated molecules, 298.15 K, ±1.4 kJ/mol)

isomer	enthalpy above the lowest of these (kJ/mol)
CC[C@]1(N(C)[C@H](O)C(=O)c2ccccc2)CC[C@H](C)[C@H](C(C)C)S1	0.0
CC[C@]1(N(C)[C@H](O)C(=O)c2ccccc2)CC[C@H](C)[C@@H](C(C)C)S1	12.8
CC[C@]1(N(C)[C@@H](O)C(=O)c2ccccc2)CC[C@H](C)[C@@H](C(C)C)S1	13.5